## Calculated reaction thermochemistry (isolated molecules, 298.15 K, machine-learned potential, ±0.9 kcal/mol)

| reaction | heat of reaction (kcal/mol) |
| --- | --- |
| O=c1ccn(-c2ccc(Cl)cc2)c([N+](=O)[O-])c1 + water, O = O=c1ccn(-c2ccc(Cl)cc2)cc1 + nitric acid, O[N+](=O)[O-] | 20.5 |
| O=c1ccn(-c2ccc(Cl)cc2)cc1[N+](=O)[O-] + water, O = O=c1ccn(-c2ccc(Cl)cc2)cc1 + nitric acid, O[N+](=O)[O-] | 23.8 |
| O=c1ccn(-c2ccc(Cl)c(Cl)c2)cc1 + hydrogen chloride, Cl = O=c1ccn(-c2ccc(Cl)cc2)cc1 + chlorine, ClCl | 26.5 |
| O=c1ccn(-c2ccc(Cl)cc2)cc1Cl + hydrogen chloride, Cl = O=c1ccn(-c2ccc(Cl)cc2)cc1 + chlorine, ClCl | 27.0 |